Distorted molecules, calculated positions (Å), displacements from the relaxed shape (Å), forces (eV/Å, ±0.009) and work on the way back, half of force times distance (eV). Atoms in the order of the SMILES, hydrogens last

C=C[C@@H]1CC[C@H](CC)CC1:

{"atoms": ["C", "C", "C", "C", "C", "C", "C", "C", "C", "C", "H", "H", "H", "H", "H", "H", "H", "H", "H", "H", "H", "H", "H", "H", "H", "H", "H", "H"],
 "positions": [[2.752, -2.484, 1.507], [2.13, -1.362, 1.301], [0.948, -1.242, 0.421], [1.214, -0.368, -0.791], [0.076, -0.161, -1.822], [-1.113, 0.432, -0.999], [-0.858, 1.899, -0.67], [-2.14, 2.67, 0.003], [-1.432, -0.426, 0.259], [-0.291, -0.613, 1.169], [3.569, -2.607, 2.229], [2.419, -3.404, 1.083], [2.493, -0.494, 1.652], [0.662, -2.138, -0.061], [2.135, -0.765, -1.376], [1.642, 0.661, -0.499], [-0.201, -1.056, -2.203], [0.346, 0.452, -2.601], [-1.931, 0.442, -1.646], [-0.068, 1.979, 0.049], [-0.611, 2.452, -1.559], [-2.424, 2.24, 1.062], [-2.969, 2.457, -0.592], [-1.984, 3.595, 0.152], [-2.29, -0.044, 0.798], [-1.776, -1.425, -0.15], [-0.507, -1.264, 1.934], [0.018, 0.34, 1.546]],
 "displacements": [[0.007, 0.034, -0.019], [-0.012, 0.001, 0.051], [-0.007, -0.036, 0.068], [-0.075, -0.051, 0.057], [0.001, -0.051, -0.073], [0.012, -0.037, -0.005], [0.04, -0.034, -0.057], [-0.019, 0.066, 0.006], [0.012, 0.002, 0.054], [-0.052, 0.015, 0.051], [-0.032, -0.041, 0.045], [0.026, 0.045, -0.016], [-0.028, -0.046, -0.045], [-0.01, 0.058, -0.039], [0.03, 0.002, 0.041], [-0.016, 0.015, -0.015], [0.01, 0.02, -0.028], [0.011, -0.088, -0.014], [0.057, -0.007, 0.022], [-0.013, -0.044, -0.026], [-0.005, -0.022, -0.041], [-0.047, 0.066, 0.098], [0.02, -0.038, 0.064], [-0.035, -0.074, 0.005], [-0.006, -0.019, 0.025], [-0.013, -0.02, 0.02], [-0.009, 0.03, -0.009], [-0.039, 0.015, -0.022]],
 "forces": [[1.387, -1.787, 1.411], [-1.783, -1.384, -1.927], [-1.262, 2.124, -0.497], [3.463, 1.671, -2.042], [-0.159, 1.144, 5.137], [1.11, 0.316, 0.493], [-2.077, 0.844, 1.696], [0.889, -8.563, 1.186], [-1.195, -1.008, -2.214], [2.273, -0.072, -1.803], [-0.162, 0.373, -0.515], [-0.328, -0.442, -0.316], [1.135, 2.987, 1.546], [-0.372, -1.618, 0.236], [-1.338, 0.173, 0.929], [-0.876, -1.245, -0.073], [-0.933, -2.998, -1.214], [0.76, 1.581, -1.598], [-1.739, -0.244, -0.927], [0.694, 0.223, 0.174], [0.276, 0.198, -0.419], [0.793, 0.525, -1.934], [-1.462, 0.05, -1.076], [1.202, 6.729, 0.614], [-0.198, 0.308, 0.003], [0.37, 0.789, 0.507], [-0.744, -1.228, 2.054], [0.277, 0.554, 0.568]],
 "work": [[0.039], [0.039], [0.051], [0.231], [0.217], [0.0], [0.104], [0.287], [0.068], [0.106], [0.017], [0.012], [0.119], [0.05], [0.001], [0.002], [0.018], [0.054], [0.059], [0.012], [-0.006], [0.096], [0.05], [0.268], [0.002], [0.005], [0.024], [0.007]]}

Sum of the work: 1.932 eV. Energy above the relaxed shape: 1.870 eV

Nc1ccc(/C=N/OC(=O)CCCO)cc1:

{"atoms": ["N", "C", "C", "C", "C", "C", "N", "O", "C", "O", "C", "C", "C", "O", "C", "C", "H", "H", "H", "H", "H", "H", "H", "H", "H", "H", "H", "H", "H", "H"],
 "positions": [[-5.134, 3.385, -0.779], [-3.894, 2.84, -0.473], [-3.75, 1.453, -0.321], [-2.512, 0.896, -0.072], [-1.375, 1.708, 0.03], [-0.053, 1.16, 0.297], [0.117, -0.099, 0.446], [1.496, -0.334, 0.688], [1.776, -1.648, 0.899], [0.96, -2.529, 0.906], [3.254, -1.843, 1.083], [3.716, -2.32, -0.245], [3.206, -3.581, -0.792], [2.927, -4.58, 0.17], [-1.522, 3.086, -0.125], [-2.763, 3.65, -0.374], [-5.926, 2.831, -0.501], [-5.246, 4.356, -0.544], [-4.621, 0.816, -0.404], [-2.408, -0.173, 0.047], [0.79, 1.844, 0.368], [3.719, -0.909, 1.389], [3.376, -2.575, 1.879], [4.944, -2.649, 0.063], [3.971, -1.586, -0.946], [3.842, -4.038, -1.548], [2.283, -3.264, -1.285], [2.136, -4.29, 0.637], [-0.652, 3.727, -0.046], [-2.859, 4.721, -0.495]],
 "displacements": [[0.0, 0.0, 0.0], [0.0, 0.0, 0.0], [0.0, 0.0, 0.0], [0.0, 0.0, 0.0], [0.0, 0.0, 0.0], [0.0, 0.0, 0.0], [0.0, 0.0, 0.0], [0.0, 0.0, 0.0], [0.0, 0.0, 0.0], [0.0, 0.0, 0.0], [0.0, 0.0, 0.0], [-0.205, 0.055, -0.052], [0.0, 0.0, 0.0], [0.0, 0.0, 0.0], [0.0, 0.0, 0.0], [0.0, 0.0, 0.0], [0.0, 0.0, 0.0], [0.0, 0.0, 0.0], [0.0, 0.0, 0.0], [0.0, 0.0, 0.0], [0.0, 0.0, 0.0], [0.0, 0.0, 0.0], [0.0, 0.0, 0.0], [0.0, 0.0, 0.0], [0.0, 0.0, 0.0], [0.0, 0.0, 0.0], [0.0, 0.0, 0.0], [0.0, 0.0, 0.0], [0.0, 0.0, 0.0], [0.0, 0.0, 0.0]],
 "forces": [[-0.012, 0.007, 0.007], [-0.03, -0.007, -0.01], [-0.002, -0.017, -0.004], [0.009, 0.008, -0.001], [-0.009, 0.014, 0.017], [-0.022, -0.003, -0.014], [0.003, 0.006, -0.044], [-0.034, -0.013, -0.037], [-0.441, 0.364, 0.783], [0.006, -0.064, -0.106], [-1.613, 0.544, 0.423], [7.317, -2.02, 2.324], [-2.016, -0.541, -0.808], [0.195, 0.157, 0.046], [0.035, -0.01, 0.008], [0.001, 0.034, 0.002], [0.012, 0.005, -0.004], [0.004, -0.014, -0.003], [0.002, 0.01, 0.003], [0.001, -0.007, 0.0], [0.013, 0.012, -0.002], [0.086, -0.054, -0.187], [0.127, -0.125, -0.247], [-2.867, 0.884, -0.778], [-0.506, 1.211, -1.154], [0.14, 0.286, 0.155], [-0.369, -0.637, -0.358], [-0.018, -0.01, -0.007], [-0.013, -0.008, -0.004], [0.0, -0.01, 0.0]],
 "work": [[0.0], [0.0], [0.0], [0.0], [0.0], [0.0], [0.0], [0.0], [0.0], [0.0], [0.0], [0.866], [0.0], [0.0], [0.0], [0.0], [0.0], [0.0], [0.0], [0.0], [0.0], [0.0], [0.0], [0.0], [0.0], [0.0], [0.0], [0.0], [0.0], [0.0]]}

Sum of the work: 0.866 eV. Energy above the relaxed shape: 1.008 eV